# Conformers of N#C[C@@](O)(C[SiH3])C(=O)O (computed, isolated molecules, atoms numbered as in the SMILES, hydrogens last, ±0.4 kJ/mol)

conformer  shape                                                                                                       ΔE (kJ/mol)
1          C2-C3-O4-H10 -94°; C2-C3-C5-Si6 -175°; C2-C3-C7-O8 107°; C3-C7-O9-H16 177°; hydrogen bond O4-H···O8 2.09 Å  0.0
2          C2-C3-O4-H10 -103°; C2-C3-C5-Si6 -74°; C2-C3-C7-O8 115°; C3-C7-O9-H16 179°; hydrogen bond O4-H···O8 2.05 Å  1.5
3          C2-C3-O4-H10 -107°; C2-C3-C5-Si6 56°; C2-C3-C7-O8 118°; C3-C7-O9-H16 179°; hydrogen bond O4-H···O8 2.04 Å   5.6
4          C2-C3-O4-H10 -69°; C2-C3-C5-Si6 -170°; C2-C3-C7-O8 -94°; C3-C7-O9-H16 -178°                                 7.4